## Computed conformers of CC(C)[C@@H]1CCC[C@H](C=O)O1 (isolated molecules, atoms numbered as in the SMILES, hydrogens last, machine-learned potential, ±0.4 kJ/mol)

conformer: shape | relative energy (kJ/mol)
- 1: C1-C2-C4-C5 -180°; C7-C8-C9-O10 50°; C2 on C4 equatorial; C9 on C8 equatorial | 0.00
- 2: C1-C2-C4-C5 63°; C7-C8-C9-O10 51°; C2 on C4 equatorial; C9 on C8 equatorial | 1.06
- 3: C1-C2-C4-C5 179°; C7-C8-C9-O10 -123°; C2 on C4 equatorial; C9 on C8 equatorial | 8.93
- 4: C1-C2-C4-C5 -173°; C7-C8-C9-O10 -122°; C2 on C4 equatorial; C9 on C8 equatorial | 9.65
- 5: C1-C2-C4-C5 -56°; C7-C8-C9-O10 37° | 18.85